## Electron affinities of radicals, computed (gas phase, 298.15 K, from a machine-learned potential, ±0.4 kcal/mol)

| radical | anion | electron affinity (kcal/mol) |
| --- | --- | --- |
| CC(O[O])N(C)C | CC(O[O-])N(C)C | 31.3 |